Isomers of C16H19F, calculated (isolated molecules, 298.15 K, from a machine-learned potential, ±1.1 kJ/mol)

isomer	ΔH relative to the lowest isomer listed (kJ/mol)
C=C[C@H](C[C@@H](C=C)c1ccc(F)cc1)C(=C)C	0
C=C[C@@H](C[C@@H](C=C)C(=C)C)c1ccc(F)cc1	1